Calculated enthalpies of isomers of C7H9N3O (gas phase, 298.15 K, from a machine-learned potential, ±0.5 kcal/mol):

isomer: enthalpy above the lowest of these (kcal/mol)
CN(C)c1cc(C=O)ncn1: 0.1
c1nnnc2c1CCOCC2: 40.1
O/N=C\NCc1ccccn1: 28.1
c1nc2c(o1)[C@H]1CCN[C@H]1N2: 18.0
c1cc2c(nn1)NCOCC2: 20.4
O=C(NC1CC1)c1cnc[nH]1: 0.0
NNc1ccc2c(c1)OCN2: 24.3
C#C[C@](C)(CO)n1cnnc1: 50.6